# Computed bond strengths of CC(=O)NCN(C)C(=O)Cc1ccccc1 (isolated molecules, 298.15 K, ±3 kJ/mol)

bond: radicals formed, bond dissociation enthalpy (kJ/mol)
C-H: CC(=O)NCN(C)C(=O)Cc1cc[c]cc1 + hydrogen atom ([H]), 473.0
C-H: CC(=O)NCN(C)C(=O)Cc1c[c]ccc1 + hydrogen atom ([H]), 471.1
C-H: CC(=O)NCN(C)C(=O)Cc1[c]cccc1 + hydrogen atom ([H]), 471.0
N-H: CC(=O)[N]CN(C)C(=O)Cc1ccccc1 + hydrogen atom ([H]), 459.2
C-C: [CH2]C(=O)N(C)CNC(C)=O + phenyl radical ([c]1ccccc1), 416.7
C-N: acetyl radical (C[C]=O) + CN(C[NH])C(=O)Cc1ccccc1, 416.3
C-H: [CH2]C(=O)NCN(C)C(=O)Cc1ccccc1 + hydrogen atom ([H]), 412.0
C-N: C[N]CNC(C)=O + O=[C]Cc1ccccc1, 394.9
C-H: [CH2]N(CNC(C)=O)C(=O)Cc1ccccc1 + hydrogen atom ([H]), 391.5
C-N: CC([NH])=O + [CH2]N(C)C(=O)Cc1ccccc1, 387.6
C-H: CC(=O)N[CH]N(C)C(=O)Cc1ccccc1 + hydrogen atom ([H]), 387.4
C-N: CC(=O)NC[N]C(=O)Cc1ccccc1 + methyl radical ([CH3]), 376.8
C-C: methyl radical ([CH3]) + CN(CN[C]=O)C(=O)Cc1ccccc1, 373.5
C-N: [CH2]NC(C)=O + C[N]C(=O)Cc1ccccc1, 367.7
C-H: CC(=O)NCN(C)C(=O)[CH]c1ccccc1 + hydrogen atom ([H]), 360.5
C-C: CC(=O)NCN(C)[C]=O + benzyl radical ([CH2]c1ccccc1), 315.0